**Computed geometry (isolated molecules, Å, at the energy minimum)**

35
C11H20BrNSi2
C -0.7037 -1.0460 0.0953
C -1.8468 -2.7679 -1.1460
H 3.2521 1.3485 -1.4442
H -1.8231 -2.6775 0.9823
Br -2.9085 -4.3405 -1.1345
C 0.6210 1.4526 -3.3139
H 2.0573 -0.6997 1.9331
C -0.3088 -0.5051 -1.1598
H -1.8258 -1.9740 3.0879
H -0.5232 -1.3318 4.0763
H -0.1842 -2.6010 2.9024
Si -0.3889 -0.3545 1.8362
C -1.4863 -2.2032 0.0731
C -1.5726 1.0573 2.1446
C 1.3890 0.1394 2.1323
H 1.2097 2.3534 -3.4989
H -0.6737 2.7928 -0.7244
C -0.7530 -1.1808 -2.3013
H 1.4967 0.4003 3.1873
H -0.4143 1.6750 -3.5748
H 1.7292 0.9896 1.5469
C 0.3622 2.5076 -0.5342
H 2.8680 -0.2948 -1.9538
H -0.4944 -0.8156 -3.2860
C -0.7711 -1.6986 3.0783
H 2.8024 0.1328 -0.2474
H 0.9861 0.6823 -3.9933
N -1.5079 -2.2909 -2.3187
Si 0.8110 0.9791 -1.5141
H -1.4884 1.8543 1.4089
H 0.4961 2.4188 0.5408
H -2.5983 0.6858 2.1170
C 2.5973 0.4962 -1.2521
H 0.9964 3.3279 -0.8779
H -1.4015 1.4881 3.1329
SMILES: C[Si](C)(C)c1cnc(Br)cc1[Si](C)(C)C

18
C4H11ClN2
C 0.7061 -0.9473 -0.5686
H 1.8519 -1.4387 -2.3348
H 0.7940 0.9095 0.4861
H -0.0433 -1.7157 -0.7805
C 0.0188 0.2195 0.1267
C -0.7561 -0.2808 1.3335
H -0.6624 1.3654 2.5443
H 1.4566 -1.3798 0.0955
C 1.3466 -0.5873 -1.8904
H -1.5580 -0.9300 0.9780
H 0.6135 -0.2001 -2.5909
N -1.3674 0.8437 2.0401
H -2.0347 0.5168 2.7241
H -0.0895 -0.8830 1.9606
Cl 2.5946 0.6886 -1.7008
N -0.9163 0.8722 -0.7849
H -0.4206 1.4948 -1.4101
H -1.5337 1.4522 -0.2278
SMILES: NC[C@H](N)CCCl

42
C13H19FN4O4S
H 2.9730 0.1484 -2.6466
O -2.1362 -1.8269 -0.9387
H 1.3731 0.9021 -2.4534
H -2.0515 0.6919 1.2693
C -1.6782 3.2228 -0.9161
N 0.6155 -0.6825 -0.4755
C 0.4583 -2.9087 0.3255
H 0.0689 -3.0213 -1.7991
N -2.1298 0.2767 0.3518
H 1.2982 -3.0971 0.9963
N 0.4995 2.4025 -0.3333
H 0.1014 -2.6964 2.7946
H 2.1342 -1.5540 3.6626
S -1.8081 -1.3256 0.3578
C 0.9169 -2.9033 -1.1276
H 1.0140 0.1795 -0.1268
H 1.1553 -0.1713 4.1594
C -1.8273 1.1165 -0.7808
H 1.8588 3.9753 -0.1711
H 1.6569 -3.6682 -1.3467
O -2.4337 -1.8477 1.5341
H -0.3224 -3.6371 0.5328
C 1.1472 -1.2487 4.0048
H -1.6675 0.4756 -1.6437
N -1.3681 4.5125 -1.0002
H -0.9093 -1.3725 3.3511
F 0.3500 5.9468 -0.7663
O 1.3660 -1.1605 -2.6825
H 1.8661 0.2545 -4.0334
O 0.3686 -0.8931 1.7958
C 1.9242 0.1057 -2.9595
C -2.8585 2.2886 -1.0594
C 0.0883 -1.6257 2.9981
C -0.7832 2.2156 -0.6171
C 1.4642 -1.5020 -1.3280
H 2.5189 -1.4177 -1.0276
H -3.6100 2.3828 -0.2781
H 0.9422 -1.7320 4.9592
H -3.3387 2.2609 -2.0347
C 0.0164 -1.4591 0.5652
C -0.0914 4.6944 -0.7240
C 0.8376 3.6983 -0.3881
SMILES: CCO[C@]1(S(=O)(=O)N[C@H]2Cc3nc(F)cnc32)CC[C@@H](OC)N1